# Calculated reaction thermochemistry (gas phase, 298.15 K, ±4 kJ/mol)

| reaction | type | ΔH (kJ/mol) | ΔG (kJ/mol) |
| --- | --- | --- | --- |
| ammonia (N) + O=C(O)c1ccc2nc(-c3ccccc3)[nH]c2c1 ⇌ NC(=O)c1ccc2nc(-c3ccccc3)[nH]c2c1 + water (O) | reverse of the hydrolysis of the C(=O)-N bond | 0.8 | 0.3 |